# Computed conformers (gas phase, atoms numbered as in the SMILES, hydrogens last, from a machine-learned potential, ±0.1 kcal/mol)

## Cc1cc(/C=C\C(C)C)ncn1

conformer: shape | energy above the lowest (kcal/mol)
- 1: C3-C4-C5-C6 165°; C5-C6-C7-C8 95° | 0.00
- 2: C3-C4-C5-C6 -167°; C5-C6-C7-C8 -94° | 0.37
- 3: C3-C4-C5-C6 36°; C5-C6-C7-C8 -107° | 0.91
- 4: C3-C4-C5-C6 168°; C5-C6-C7-C8 -56° | 3.95
- 5: C3-C4-C5-C6 -55°; C5-C6-C7-C8 -24° | 5.62

## Cc1cc(/C=N/O)c(F)nc1OC/C=C/N

- 1: C3-C4-C5-N6 0°; C5-N6-O7-H22 180°; N10-C11-O12-C13 8°; C11-O12-C13-C14 80°; O12-C13-C14-C15 -110° | 0.00
- 2: C3-C4-C5-N6 -2°; C5-N6-O7-H22 179°; N10-C11-O12-C13 -9°; C11-O12-C13-C14 -81°; O12-C13-C14-C15 107° | 0.23
- 3: C3-C4-C5-N6 0°; C5-N6-O7-H22 180°; N10-C11-O12-C13 0°; C11-O12-C13-C14 -77°; O12-C13-C14-C15 -105° | 0.44
- 4: C3-C4-C5-N6 0°; C5-N6-O7-H22 180°; N10-C11-O12-C13 -3°; C11-O12-C13-C14 -178°; O12-C13-C14-C15 -116° | 0.63

## Cc1cc(/C=N\O)c(F)nc1OC/C=C/N

- 1: C3-C4-C5-N6 -2°; C5-N6-O7-H22 -179°; N10-C11-O12-C13 -2°; C11-O12-C13-C14 -75°; O12-C13-C14-C15 -103° | 0.00
- 2: C3-C4-C5-N6 -2°; C5-N6-O7-H22 -179°; N10-C11-O12-C13 1°; C11-O12-C13-C14 179°; O12-C13-C14-C15 114° | 0.23
- 3: C3-C4-C5-N6 0°; C5-N6-O7-H22 -180°; N10-C11-O12-C13 -1°; C11-O12-C13-C14 -180°; O12-C13-C14-C15 0° | 1.68